Bonds broken and formed, calculated (isolated molecules, 298.15 K, bond dissociation enthalpies in kcal/mol, machine-learned potential, ±0.5 kcal/mol):

CN=CCCF + [H][H] → CC=NC + CF; broken C-C in CN=CCCF 79.9, H-H in [H][H] 104.1; formed C-H in CC=NC 90.9, C-H in CF 101.0; ΔH 184.0 - 191.9 = -7.9 kcal/mol

COCOC(=O)C(N)OC + O → COCOC(=O)O + COCN; broken C-C in COCOC(=O)C(N)OC 84.4, O-H in O 118.6; formed C-O in COCOC(=O)O 110.9, C-H in COCN 94.8; ΔH 203.0 - 205.7 = -2.7 kcal/mol

COCN=CCC(C)C + F → COCF + CC(C)CC=N; broken C-N in COCN=CCC(C)C 73.8, F-H in F 136.3; formed C-F in COCF 115.9, N-H in CC(C)CC=N 89.3; ΔH 210.1 - 205.2 = 4.9 kcal/mol

C#CC1CCN(C(C)(C)C)CC1 + [H][H] → CC(C)C + C#CC1CCNCC1; broken C-N in C#CC1CCN(C(C)(C)C)CC1 76.0, H-H in [H][H] 104.1; formed C-H in CC(C)C 96.8, N-H in C#CC1CCNCC1 95.1; ΔH 180.1 - 191.9 = -11.8 kcal/mol

O=C=NCc1ccc([N+](=O)[O-])cc1 + O → O=C=NCO + O=[N+]([O-])c1ccccc1; broken C-C in O=C=NCc1ccc([N+](=O)[O-])cc1 95.7, O-H in O 118.6; formed C-O in O=C=NCO 89.6, C-H in O=[N+]([O-])c1ccccc1 113.4; ΔH 214.3 - 203.0 = 11.3 kcal/mol